**Computed electron affinities of radicals (isolated molecules, 298.15 K, from a machine-learned potential, ±0.5 kcal/mol)**

| radical | anion | electron affinity (kcal/mol) |
| --- | --- | --- |
| c1nc2c(s1)CC[N]2 | c1nc2c(s1)CC[N-]2 | 31.3 |
| c1nc2c(s1)CCC[N]2 | c1nc2c(s1)CCC[N-]2 | 33.1 |
| c1ncc2c(n1)NC[N]2 | c1ncc2c(n1)NC[N-]2 | 39.2 |
| c1ncc2c(n1)[N]CN2 | c1ncc2c(n1)[N-]CN2 | 49.2 |
| c1ncc2c(n1)[N]CC2 | c1ncc2c(n1)[N-]CC2 | 54.3 |